Calculated bond strengths (isolated molecules, 298.15 K, from a machine-learned potential, ±2 kJ/mol)

**CSCCC(CF)OC(C)=O**

| bond | radicals formed | bond dissociation enthalpy (kJ/mol) |
| --- | --- | --- |
| C-S | methyl radical ([CH3]) + CC(=O)OC(CF)CC[S] | 306.3 |
| C-S | C[S] + [CH2]CC(CF)OC(C)=O | 306.5 |
| C-C | [CH2]SC + [CH2]C(CF)OC(C)=O | 349.7 |
| C-C | [CH2]CSC + CC(=O)O[CH]CF | 369.4 |
| C-O | CSCC[CH]CF + CC([O])=O | 376.6 |
| C-C | CSCC[CH]OC(C)=O + [CH2]F | 379.2 |
| C-H | CS[CH]CC(CF)OC(C)=O + hydrogen atom ([H]) | 388.8 |
| C-H | [CH2]SCCC(CF)OC(C)=O + hydrogen atom ([H]) | 391.1 |
| C-C | CSCCC(CF)O[C]=O + methyl radical ([CH3]) | 396.8 |
| C-H | [CH2]C(=O)OC(CF)CCSC + hydrogen atom ([H]) | 412.3 |
| C-H | CSCC[C](CF)OC(C)=O + hydrogen atom ([H]) | 414.6 |
| C-H | CSC[CH]C(CF)OC(C)=O + hydrogen atom ([H]) | 414.9 |
| C-H | CSCCC([CH]F)OC(C)=O + hydrogen atom ([H]) | 418.4 |
| C-O | CSCCC([O])CF + acetyl radical (C[C]=O) | 420.9 |
| C-F | [CH2]C(CCSC)OC(C)=O + fluorine atom ([F]) | 472.0 |

**COC1CCCc2c(C=Nc3ccc(N)cc3C(N)=O)ncnc21**

| bond | radicals formed | bond dissociation enthalpy (kJ/mol) |
| --- | --- | --- |
| C-O | methoxy radical (C[O]) + NC(=O)c1cc(N)ccc1N=Cc1ncnc2c1CCC[CH]2 | 303.7 |
| C-H | CO[C]1CCCc2c(C=Nc3ccc(N)cc3C(N)=O)ncnc21 + hydrogen atom ([H]) | 348.6 |
| C-H | COC1CC[CH]c2c(C=Nc3ccc(N)cc3C(N)=O)ncnc21 + hydrogen atom ([H]) | 351.8 |
| C-O | methyl radical ([CH3]) + NC(=O)c1cc(N)ccc1N=Cc1ncnc2c1CCCC2[O] | 358.6 |
| N-H | COC1CCCc2c(C=Nc3ccc([NH])cc3C(N)=O)ncnc21 + hydrogen atom ([H]) | 383.6 |
| C-N | COC1CCCc2c(C=[N])ncnc21 + NC(=O)c1[c]ccc(N)c1 | 384.5 |
| C-H | [CH2]OC1CCCc2c(C=Nc3ccc(N)cc3C(N)=O)ncnc21 + hydrogen atom ([H]) | 402.8 |
| C-H | COC1CCCc2c([C]=Nc3ccc(N)cc3C(N)=O)ncnc21 + hydrogen atom ([H]) | 409.5 |
| C-H | COC1C[CH]Cc2c(C=Nc3ccc(N)cc3C(N)=O)ncnc21 + hydrogen atom ([H]) | 413.3 |
| C-N | COC1CCCc2c(C=Nc3ccc(N)cc3[C]=O)ncnc21 + amino radical ([NH2]) | 420.6 |
| C-C | COC1CCCc2[c]ncnc21 + [CH]=Nc1ccc(N)cc1C(N)=O | 421.0 |
| C-H | COC1[CH]CCc2c(C=Nc3ccc(N)cc3C(N)=O)ncnc21 + hydrogen atom ([H]) | 422.7 |
| C-C | COC1CCCc2c(C=Nc3[c]cc(N)cc3)ncnc21 + N[C]=O | 431.7 |
| C-N | COC1CCCc2c(C=Nc3cc[c]cc3C(N)=O)ncnc21 + amino radical ([NH2]) | 441.1 |
| C-H | COC1CCCc2c(C=Nc3ccc(N)cc3C(N)=O)n[c]nc21 + hydrogen atom ([H]) | 455.6 |
| C-H | COC1CCCc2c(C=Nc3[c]cc(N)cc3C(N)=O)ncnc21 + hydrogen atom ([H]) | 468.4 |
| C-H | COC1CCCc2c(C=Nc3c[c]c(N)cc3C(N)=O)ncnc21 + hydrogen atom ([H]) | 474.0 |
| N-H | COC1CCCc2c(C=Nc3ccc(N)cc3C([NH])=O)ncnc21 + hydrogen atom ([H]) | 478.3 |
| C-H | COC1CCCc2c(C=Nc3ccc(N)[c]c3C(N)=O)ncnc21 + hydrogen atom ([H]) | 483.4 |

**C=CCCS(=O)(=O)O**

| bond | radicals formed | bond dissociation enthalpy (kJ/mol) |
| --- | --- | --- |
| C-C | allyl radical ([CH2]C=C) + [CH2]S(=O)(=O)O | 333.8 |
| C-S | [CH2]CC=C + O=[S](=O)O | 337.5 |
| C-H | C=C[CH]CS(=O)(=O)O + hydrogen atom ([H]) | 361.2 |
| O-S | C=CCC[S](=O)=O + hydroxyl radical ([OH]) | 380.6 |
| C-H | C=CC[CH]S(=O)(=O)O + hydrogen atom ([H]) | 423.7 |
| C-C | vinyl radical ([CH]=C) + [CH2]CS(=O)(=O)O | 426.5 |
| C-H | C=[C]CCS(=O)(=O)O + hydrogen atom ([H]) | 453.6 |
| O-H | C=CCCS([O])(=O)=O + hydrogen atom ([H]) | 458.3 |
| C-H | [CH]=CCCS(=O)(=O)O + hydrogen atom ([H]) | 468.3 |

**c1cc(OC2CCCCC2)c2ccnnc2c1**

| bond | radicals formed | bond dissociation enthalpy (kJ/mol) |
| --- | --- | --- |
| C-O | [O]c1cccc2nnccc12 + [CH]1CCCCC1 | 270.7 |
| C-H | c1cc(O[C]2CCCCC2)c2ccnnc2c1 + hydrogen atom ([H]) | 404.1 |
| C-H | [CH]1CCCC(Oc2cccc3nnccc23)C1 + hydrogen atom ([H]) | 414.2 |
| C-H | [CH]1CCC(Oc2cccc3nnccc23)CC1 + hydrogen atom ([H]) | 415.5 |
| C-H | [CH]1CCCCC1Oc1cccc2nnccc12 + hydrogen atom ([H]) | 416.6 |
| C-O | [c]1cccc2nnccc12 + [O]C1CCCCC1 | 433.6 |
| C-H | [c]1cc2c(OC3CCCCC3)cccc2nn1 + hydrogen atom ([H]) | 462.3 |
| C-H | [c]1ccc2nnccc2c1OC1CCCCC1 + hydrogen atom ([H]) | 470.7 |
| C-H | [c]1cnnc2cccc(OC3CCCCC3)c12 + hydrogen atom ([H]) | 470.7 |
| C-H | [c]1cc(OC2CCCCC2)c2ccnnc2c1 + hydrogen atom ([H]) | 470.8 |
| C-H | [c]1ccc(OC2CCCCC2)c2ccnnc12 + hydrogen atom ([H]) | 486.0 |

**C#CCOc1cccc(C(C)(C)C)c1**

| bond | radicals formed | bond dissociation enthalpy (kJ/mol) |
| --- | --- | --- |
| C-O | C#C[CH2] + CC(C)(C)c1cccc([O])c1 | 217.8 |
| C-C | C#CCOc1cccc([C](C)C)c1 + methyl radical ([CH3]) | 317.5 |
| C-H | C#C[CH]Oc1cccc(C(C)(C)C)c1 + hydrogen atom ([H]) | 360.9 |
| C-C | C#CCOc1c[c]ccc1 + tert-butyl radical (C[C](C)C) | 412.2 |
| C-O | C#CC[O] + CC(C)(C)c1c[c]ccc1 | 427.4 |
| C-H | C#CCOc1cccc(C([CH2])(C)C)c1 + hydrogen atom ([H]) | 429.2 |
| C-H | C#CCOc1[c]c(C(C)(C)C)ccc1 + hydrogen atom ([H]) | 464.9 |
| C-H | C#CCOc1cc[c]c(C(C)(C)C)c1 + hydrogen atom ([H]) | 469.8 |
| C-H | C#CCOc1c[c]cc(C(C)(C)C)c1 + hydrogen atom ([H]) | 470.1 |
| C-H | C#CCOc1[c]ccc(C(C)(C)C)c1 + hydrogen atom ([H]) | 473.6 |
| C-C | [C]#C + [CH2]Oc1cccc(C(C)(C)C)c1 | 501.3 |
| C-H | [C]#CCOc1cccc(C(C)(C)C)c1 + hydrogen atom ([H]) | 557.3 |

**N#CC1(CC(Cl)OCO)CCCN1**

| bond | radicals formed | bond dissociation enthalpy (kJ/mol) |
| --- | --- | --- |
| C-C | N#C[C]1CCCN1 + [CH2]C(Cl)OCO | 309.5 |
| C-Cl | N#CC1(C[CH]OCO)CCCN1 + chlorine atom ([Cl]) | 347.0 |
| C-O | N#CC1(C[CH]Cl)CCCN1 + [O]CO | 370.2 |
| C-H | N#CC1(CC(Cl)OCO)CC[CH]N1 + hydrogen atom ([H]) | 385.1 |
| C-C | [CH2]C1(C#N)CCCN1 + OCO[CH]Cl | 385.2 |
| C-O | N#CC1(CC([O])Cl)CCCN1 + [CH2]O | 388.0 |
| N-H | N#CC1(CC(Cl)OCO)CCC[N]1 + hydrogen atom ([H]) | 400.1 |
| C-H | N#CC1(C[C](Cl)OCO)CCCN1 + hydrogen atom ([H]) | 401.1 |
| C-H | N#CC1(CC(Cl)OCO)C[CH]CN1 + hydrogen atom ([H]) | 408.7 |
| C-H | N#CC1(CC(Cl)OCO)[CH]CCN1 + hydrogen atom ([H]) | 411.8 |
| C-H | N#CC1(CC(Cl)O[CH]O)CCCN1 + hydrogen atom ([H]) | 413.6 |
| C-O | [CH2]OC(Cl)CC1(C#N)CCCN1 + hydroxyl radical ([OH]) | 420.4 |
| C-H | N#CC1([CH]C(Cl)OCO)CCCN1 + hydrogen atom ([H]) | 434.6 |
| O-H | N#CC1(CC(Cl)OC[O])CCCN1 + hydrogen atom ([H]) | 446.6 |
| C-C | [C]#N + OCOC(Cl)C[C]1CCCN1 | 461.7 |

**N#CCC(O)C(=O)Cc1ccc(Cl)cc1**

| bond | radicals formed | bond dissociation enthalpy (kJ/mol) |
| --- | --- | --- |
| C-C | [CH2]C#N + O=C([CH]O)Cc1ccc(Cl)cc1 | 271.5 |
| C-C | N#CCC(O)[C]=O + [CH2]c1ccc(Cl)cc1 | 317.1 |
| C-H | N#CC[C](O)C(=O)Cc1ccc(Cl)cc1 + hydrogen atom ([H]) | 338.1 |
| C-H | N#CCC(O)C(=O)[CH]c1ccc(Cl)cc1 + hydrogen atom ([H]) | 345.3 |
| C-C | N#CC[CH]O + O=[C]Cc1ccc(Cl)cc1 | 346.3 |
| C-O | N#CC[CH]C(=O)Cc1ccc(Cl)cc1 + hydroxyl radical ([OH]) | 377.7 |
| C-H | N#C[CH]C(O)C(=O)Cc1ccc(Cl)cc1 + hydrogen atom ([H]) | 389.4 |
| C-Cl | N#CCC(O)C(=O)Cc1cc[c]cc1 + chlorine atom ([Cl]) | 405.5 |
| C-C | [CH2]C(=O)C(O)CC#N + Clc1cc[c]cc1 | 407.1 |
| O-H | N#CCC([O])C(=O)Cc1ccc(Cl)cc1 + hydrogen atom ([H]) | 448.4 |
| C-H | N#CCC(O)C(=O)Cc1[c]cc(Cl)cc1 + hydrogen atom ([H]) | 474.2 |
| C-H | N#CCC(O)C(=O)Cc1c[c]c(Cl)cc1 + hydrogen atom ([H]) | 479.6 |
| C-C | [C]#N + [CH2]C(O)C(=O)Cc1ccc(Cl)cc1 | 506.2 |